# Acidities (calculated, isolated molecules, 298.15 K, machine-learned potential, ±2 kJ/mol)

## C#CC1CC(C=C)OC1=O

ion formed,atom,deprotonation enthalpy (kJ/mol)
C#C[C-]1CC(C=C)OC1=O,C,1458.0
[C-]#CC1CC(C=C)OC1=O,C,1540.9

## C#Cc1c[nH]c2cc(C=C)ccc12

ion formed,atom,deprotonation enthalpy (kJ/mol)
C#Cc1c[n-]c2cc(C=C)ccc12,N,1414.2
[C-]#Cc1c[nH]c2cc(C=C)ccc12,C,1561.3

## CC(=O)OCCc1cccc(OC(C)=O)c1

ion formed,atom,deprotonation enthalpy (kJ/mol)
[CH2-]C(=O)Oc1cccc(CCOC(C)=O)c1,C,1505.4
[CH2-]C(=O)OCCc1cccc(OC(C)=O)c1,C,1517.2

## N#CCC(N)CCc1ccccc1

ion formed,atom,deprotonation enthalpy (kJ/mol)
N#C[CH-]C(N)CCc1ccccc1,C,1543.6
N#CCC([NH-])CCc1ccccc1,N,1578.5